Conformers (calculated, gas phase, atoms numbered as in the SMILES, hydrogens last, from a machine-learned potential, ±0.4 kJ/mol)

N#C[C@H]1CC[C@H](Nc2cccs2)[C@@H]2CCCN[C@H]21

conformer: shape | ΔE (kJ/mol)
- 1: C5-C6-N7-C8 143°; C6-N7-C8-C9 -36°; C2 on C3 axial; N7 on C6 axial; C14 on C13 equatorial; N17 on C18 equatorial; C6 on C13 equatorial; C3 on C18 equatorial | 0.00
- 2: C5-C6-N7-C8 76°; C6-N7-C8-C9 -8° | 15.64
- 3: C5-C6-N7-C8 169°; C6-N7-C8-C9 -18° | 18.05
- 4: C5-C6-N7-C8 135°; C6-N7-C8-C9 16° | 20.08
- 5: C5-C6-N7-C8 67°; C6-N7-C8-C9 22° | 22.66

N#C[C@H]1CC[C@H](Nc2cccs2)[C@@H]2CCCN[C@@H]21

- 1: C5-C6-N7-C8 173°; C6-N7-C8-C9 -26°; C2 on C3 equatorial; N7 on C6 equatorial; C14 on C13 axial; N17 on C18 equatorial; C6 on C13 equatorial; C3 on C18 axial | 0.00
- 2: C5-C6-N7-C8 162°; C6-N7-C8-C9 0°; C2 on C3 equatorial; N7 on C6 equatorial; C14 on C13 axial; N17 on C18 equatorial; C6 on C13 equatorial; C3 on C18 axial | 1.47
- 3: C5-C6-N7-C8 67°; C6-N7-C8-C9 26°; C2 on C3 equatorial; N7 on C6 equatorial; C14 on C13 axial; N17 on C18 equatorial; C6 on C13 equatorial; C3 on C18 axial | 2.87
- 4: C5-C6-N7-C8 177°; C6-N7-C8-C9 137°; C2 on C3 equatorial; N7 on C6 equatorial; C14 on C13 axial; N17 on C18 equatorial; C6 on C13 equatorial; C3 on C18 axial | 7.17

CC(C)[C@H](F)CCc1ccccc1

- 1: C1-C2-C4-F5 -56°; C2-C4-C6-C7 177°; C4-C6-C7-C8 62°; C6-C7-C8-C9 -99° | 0.00
- 2: C1-C2-C4-F5 64°; C2-C4-C6-C7 -176°; C4-C6-C7-C8 63°; C6-C7-C8-C9 75° | 1.30
- 3: C1-C2-C4-F5 -169°; C2-C4-C6-C7 -178°; C4-C6-C7-C8 63°; C6-C7-C8-C9 -103° | 1.75
- 4: C1-C2-C4-F5 -57°; C2-C4-C6-C7 177°; C4-C6-C7-C8 179°; C6-C7-C8-C9 87° | 2.92
- 5: C1-C2-C4-F5 -59°; C2-C4-C6-C7 55°; C4-C6-C7-C8 176°; C6-C7-C8-C9 -86° | 3.41

NS(=O)(=O)[C@](Cl)(Cc1ccco1)[C@H]1CCCC[C@H]1F

- 1: H20-N1-S2-O3 -179°; N1-S2-C5-Cl6 43°; S2-C5-C7-C8 53°; C5-C7-C8-C9 -101°; S2-C5-C13-C14 62°; C5 on C13 equatorial; F19 on C18 axial | 0.00
- 2: H20-N1-S2-O3 24°; N1-S2-C5-Cl6 161°; S2-C5-C7-C8 51°; C5-C7-C8-C9 87°; S2-C5-C13-C14 64°; C5 on C13 equatorial; F19 on C18 axial | 19.60
- 3: H20-N1-S2-O3 7°; N1-S2-C5-Cl6 58°; S2-C5-C7-C8 -61°; C5-C7-C8-C9 -90°; S2-C5-C13-C14 55°; C5 on C13 equatorial; F19 on C18 axial | 21.28
- 4: H20-N1-S2-O3 14°; N1-S2-C5-Cl6 -75°; S2-C5-C7-C8 -178°; C5-C7-C8-C9 -86°; S2-C5-C13-C14 -80°; C5 on C13 equatorial; F19 on C18 axial | 22.01
- 5: H20-N1-S2-O3 -113°; N1-S2-C5-Cl6 51°; S2-C5-C7-C8 -177°; C5-C7-C8-C9 -89°; S2-C5-C13-C14 -64°; C5 on C13 equatorial; F19 on C18 axial | 22.76